## Isomers, computed (isolated molecules, 298.15 K)

### C13H16ClN3OS2 (±1.3 kJ/mol)

| isomer | relative enthalpy (kJ/mol) |
| --- | --- |
| O/N=C/[C@H]1CSc2c(C[C@H]3SCCC[C@@H]3Cl)cnnc21 | 6 |
| O/N=C/[C@H]1CSc2c(C[C@@H]3SCCC[C@@H]3Cl)cnnc21 | 2 |
| O/N=C/[C@H]1CSc2c(C[C@@H]3SCCC[C@H]3Cl)cnnc21 | 0 |
| O/N=C\[C@H]1CSc2c(C[C@H]3SCCC[C@@H]3Cl)cnnc21 | 5 |

### C13H19N (±1 kJ/mol)

| isomer | relative enthalpy (kJ/mol) |
| --- | --- |
| c1[nH]cc2c1CCC[C@H]1CCCC[C@H]21 | 0 |
| c1[nH]cc2c1CCC[C@H]1CCCC[C@@H]21 | 5 |

### C7H10F5NO (±3 kJ/mol)

| isomer | relative enthalpy (kJ/mol) |
| --- | --- |
| FC(F)[C@H]1CNCC[C@@H]1OC(F)(F)F | 0 |
| FC(F)C1(OC(F)(F)F)CCNCC1 | 20 |

### C19H26N2OS (±1.4 kJ/mol)

| isomer | relative enthalpy (kJ/mol) |
| --- | --- |
| CC(C)[C@H]1CC[C@H](Sc2ccc3nccc(N(C)C)c3c2)OC1 | 3 |
| CC(C)[C@H]1CC[C@@H](Sc2ccc3nccc(N(C)C)c3c2)OC1 | 0 |

### C7H6F3NO2 (±1 kJ/mol)

| isomer | relative enthalpy (kJ/mol) |
| --- | --- |
| C#CCCC(=O)/N=C\OC(F)(F)F | 5 |
| C#CCCC(=O)/N=C/OC(F)(F)F | 0 |

### C9H14N2O2 (±2 kJ/mol)

| isomer | relative enthalpy (kJ/mol) |
| --- | --- |
| CC(=O)Nc1coc(C(C)(C)C)n1 | 0 |
| CC(=O)O[C@](N)(C#N)CC1CCC1 | 116 |
| NCCC(O)(O)c1ccc(N)cc1 | 9 |
| COc1ccc(OCCNN)cc1 | 247 |
| CC(=O)CCC(=O)N(C)CCC#N | 41 |
| CN(CCN)C(=O)Cc1ccco1 | 113 |
| Cc1c[nH]cc1OC[C@H](C)C(N)=O | 51 |
| CCCOc1cnncc1OCC | 238 |
| C=C[C@]12CC[C@H]1CN(C(N)=O)CO2 | 132 |
| CN(C)C(O)(O)Cc1ccncc1 | 74 |
| CC#CCN(C)C(=O)CNC(C)=O | 146 |
| CC#C[C@H](N)C(=O)NCCC(C)=O | 165 |